Vibrations, calculated (gas phase, harmonic):

CN([C@H]1Cc2ccccc21)[C@H](F)[C@H](O)c1ncon1, C13H14FN3O2:

Frequencies (harmonic, cm-1): 26, 32, 41, 50, 90, 105, 120, 162, 194, 203, 226, 255, 259, 313, 332, 366, 400, 452, 464, 472, 499, 527, 556, 598, 630, 652, 658, 724, 736, 760, 783, 821, 829, 888, 908, 912, 935, 961, 974, 980, 982, 1003, 1018, 1020, 1024, 1059, 1098, 1107, 1114, 1144, 1146, 1155, 1164, 1168, 1194, 1208, 1226, 1239, 1264, 1289, 1300, 1306, 1327, 1339, 1357, 1378, 1407, 1432, 1466, 1481, 1486, 1493, 1496, 1503, 1521, 1539, 1598, 1642, 1647, 3027, 3043, 3066, 3100, 3110, 3112, 3120, 3145, 3178, 3190, 3200, 3206, 3279, 3719
Zero-point energy: 686 kJ/mol
Entropy at 298.15 K (vibrations below 60 cm^-1 counted as 60): 544.9 J/(mol K)
Rotational constants (GHz): 1.015, 0.184, 0.174

C[C@H]1CCN(C#CN2COC[C@H]3OC[C@H]32)[C@@]1(Cl)C(=O)O, C13H17ClN2O4:

Frequencies (harmonic, cm-1): 18, 20, 26, 40, 53, 57, 60, 123, 161, 164, 187, 207, 218, 241, 260, 297, 307, 315, 356, 394, 408, 414, 432, 442, 446, 480, 506, 507, 575, 584, 604, 672, 708, 748, 760, 827, 844, 880, 892, 913, 916, 934, 962, 984, 993, 1003, 1008, 1024, 1063, 1074, 1085, 1119, 1128, 1147, 1153, 1175, 1180, 1189, 1206, 1214, 1232, 1248, 1266, 1269, 1291, 1300, 1319, 1332, 1341, 1356, 1367, 1375, 1380, 1389, 1396, 1405, 1420, 1433, 1481, 1494, 1501, 1505, 1512, 1513, 1518, 1530, 1831, 2303, 2944, 2986, 3018, 3023, 3040, 3042, 3056, 3060, 3068, 3113, 3118, 3120, 3125, 3125, 3126, 3148, 3767
Zero-point energy: 783 kJ/mol
Entropy at 298.15 K (vibrations below 60 cm^-1 counted as 60): 604.0 J/(mol K)
Rotational constants (GHz): 0.667, 0.150, 0.146

C[C@H]1CCN(C#CN2COC[C@H]3OC[C@@H]32)[C@@]1(Cl)C(=O)O, C13H17ClN2O4:

Frequencies (harmonic, cm-1): 17, 28, 30, 54, 61, 69, 97, 136, 156, 190, 202, 223, 229, 240, 291, 322, 329, 342, 353, 372, 384, 410, 422, 452, 470, 488, 511, 553, 581, 616, 642, 674, 692, 706, 740, 803, 828, 850, 871, 883, 914, 943, 967, 983, 988, 1004, 1017, 1024, 1039, 1053, 1092, 1103, 1127, 1147, 1155, 1164, 1176, 1178, 1210, 1216, 1230, 1237, 1248, 1264, 1272, 1304, 1308, 1322, 1333, 1346, 1360, 1362, 1386, 1397, 1399, 1417, 1419, 1438, 1464, 1496, 1498, 1503, 1514, 1517, 1523, 1535, 1830, 2332, 3018, 3027, 3031, 3043, 3052, 3055, 3064, 3080, 3094, 3111, 3123, 3128, 3131, 3134, 3146, 3166, 3773
Zero-point energy: 785 kJ/mol
Entropy at 298.15 K (vibrations below 60 cm^-1 counted as 60): 592.9 J/(mol K)
Rotational constants (GHz): 0.597, 0.166, 0.162